Computed geometry and vibrations (gas phase, Å, at the energy minimum)

**CCc1c[nH]c(/C=C/Br)c1S(N)(=O)=O, C8H11BrN2O2S**

25
C8H11BrN2O2S
H -2.301 0.660 1.089
H 0.838 1.194 3.008
C -2.296 -0.027 0.240
C 0.308 -0.324 0.303
H 1.268 0.203 -2.665
H -2.504 -1.014 0.655
H -1.209 0.492 -2.502
H -3.417 -0.327 -1.591
H 3.418 0.638 -2.239
O -0.583 -1.673 2.308
O 1.819 -1.038 2.250
H -0.562 0.439 3.539
C -3.380 0.367 -0.751
C 2.785 -0.377 -0.458
H 3.118 -0.885 0.435
H -4.357 0.359 -0.271
C -0.926 -0.035 -0.361
C -0.589 0.240 -1.661
N 0.025 0.655 2.745
C 1.351 -0.210 -0.610
S 0.447 -0.742 1.976
N 0.773 0.137 -1.795
Br 5.516 -0.179 -1.152
H -3.209 1.369 -1.145
C 3.668 0.078 -1.350

Frequencies (harmonic, cm-1): 29, 53, 65, 72, 88, 128, 138, 172, 199, 213, 235, 270, 294, 316, 338, 390, 394, 418, 512, 522, 577, 587, 636, 654, 679, 691, 750, 762, 797, 810, 827, 884, 972, 977, 1037, 1078, 1098, 1102, 1117, 1160, 1210, 1237, 1276, 1299, 1307, 1310, 1373, 1401, 1414, 1433, 1479, 1495, 1508, 1516, 1530, 1592, 1608, 1660, 3037, 3044, 3081, 3112, 3124, 3204, 3228, 3271, 3523, 3635, 3678
Zero-point energy: 119.6 kcal/mol
Entropy at 298.15 K (vibrations below 60 cm^-1 counted as 60): 526.7 J/(mol K)
Rotational constants (GHz): 0.838, 0.210, 0.174

**CCc1c[nH]c(/C=C\Br)c1S(N)(=O)=O, C8H11BrN2O2S**

25
C8H11BrN2O2S
O -1.954 1.840 1.094
H -0.200 2.646 -0.652
H 1.602 -0.197 -2.283
H -1.821 -4.558 0.665
N -0.156 1.145 2.598
H 1.319 2.299 -2.633
C 0.731 2.087 -0.557
H 0.569 -2.390 -1.648
C -1.204 -3.846 0.143
Br -0.203 -4.678 -1.227
O -2.132 -0.366 2.217
N 0.384 -1.532 -1.159
H -1.846 -2.280 1.290
C -0.461 -1.440 -0.093
H 1.904 3.582 -1.580
C 1.712 2.512 -1.639
C -1.195 -2.551 0.470
C 0.419 0.624 -0.588
S -1.345 0.641 1.572
H 1.132 2.339 0.427
C 0.914 -0.310 -1.464
H 0.009 0.473 3.335
C -0.452 -0.095 0.284
H -0.393 2.058 2.963
H 2.666 1.995 -1.534

Frequencies (harmonic, cm-1): 28, 52, 63, 99, 105, 137, 144, 157, 187, 236, 255, 299, 314, 355, 373, 404, 446, 462, 524, 572, 587, 614, 628, 645, 671, 680, 705, 749, 775, 803, 814, 883, 964, 973, 1035, 1081, 1100, 1102, 1117, 1164, 1198, 1217, 1290, 1300, 1314, 1343, 1386, 1399, 1414, 1432, 1476, 1496, 1508, 1515, 1522, 1591, 1604, 1673, 3037, 3044, 3081, 3111, 3123, 3201, 3240, 3270, 3523, 3632, 3635
Zero-point energy: 119.9 kcal/mol
Entropy at 298.15 K (vibrations below 60 cm^-1 counted as 60): 516.6 J/(mol K)
Rotational constants (GHz): 0.779, 0.245, 0.194

**c1cc(COCOCc2ccncc2)ccn1, C13H14N2O2**

31
C13H14N2O2
H -0.462 2.523 2.069
C -0.420 2.712 -0.648
H -0.633 2.540 -1.705
C 1.771 -0.008 -0.207
O 1.389 0.680 -1.389
C 0.154 -3.181 1.052
C -1.590 0.717 2.343
O 0.988 2.773 -0.431
H -0.808 3.691 -0.369
C -2.325 -0.374 0.487
H 1.527 2.393 -2.379
N -2.253 -0.320 1.818
C -1.073 1.649 0.196
H 2.859 -0.145 -0.206
C -0.990 1.713 1.586
C 0.668 -1.985 -1.327
H -0.076 -3.671 1.990
C -1.758 0.577 -0.357
H 2.769 2.187 -1.096
H 0.837 -1.538 -2.295
H -1.542 0.750 3.424
C 0.811 -1.957 1.048
H -0.314 -3.728 -2.105
C 1.076 -1.336 -0.166
H 1.083 -1.487 1.984
N -0.247 -3.811 -0.054
C 1.723 2.035 -1.366
H 1.499 0.573 0.676
H -1.834 0.463 -1.430
C 0.017 -3.207 -1.216
H -2.848 -1.227 0.074

Frequencies (harmonic, cm-1): 18, 37, 39, 52, 72, 135, 142, 182, 240, 262, 293, 352, 376, 380, 382, 408, 490, 497, 568, 608, 657, 677, 677, 742, 752, 804, 806, 852, 855, 884, 888, 950, 977, 979, 994, 1002, 1003, 1004, 1009, 1010, 1038, 1089, 1090, 1100, 1108, 1110, 1156, 1193, 1235, 1236, 1247, 1249, 1259, 1264, 1274, 1302, 1334, 1360, 1367, 1401, 1420, 1437, 1445, 1449, 1496, 1512, 1518, 1531, 1533, 1612, 1613, 1648, 1652, 3002, 3032, 3036, 3072, 3092, 3098, 3169, 3170, 3171, 3173, 3190, 3191, 3194, 3215
Zero-point energy: 158.9 kcal/mol
Entropy at 298.15 K (vibrations below 60 cm^-1 counted as 60): 507.9 J/(mol K)
Rotational constants (GHz): 0.688, 0.444, 0.324

**O=C(O)CBCCc1ccccc1, C10H13BO2**

26
C10H13BO2
H -1.940 0.562 -2.906
C 1.599 1.369 0.019
H -2.927 1.501 1.154
C -1.636 0.813 -1.899
H 1.630 -0.269 2.536
H -0.025 -2.212 2.141
H -3.645 0.921 -1.143
C 2.208 -0.034 0.240
C 0.684 -2.081 1.327
H -1.633 -2.049 -0.834
C -2.594 1.015 -0.910
H -0.529 1.742 1.677
H 1.458 -2.853 1.418
H 0.457 0.778 -2.372
O 0.575 -2.545 -1.033
C 0.023 -2.263 0.001
C -0.837 1.475 0.673
C -2.191 1.344 0.379
C -0.284 0.941 -1.599
H 2.141 -0.608 -0.684
H 1.731 1.974 0.918
H 3.269 0.089 0.483
O -1.301 -2.020 0.072
B 1.506 -0.742 1.444
C 0.132 1.280 -0.311
H 2.129 1.870 -0.791

Frequencies (harmonic, cm-1): 23, 50, 53, 72, 86, 101, 178, 232, 332, 344, 379, 409, 417, 497, 556, 560, 579, 628, 647, 710, 728, 761, 782, 786, 825, 858, 874, 924, 959, 962, 988, 988, 1005, 1018, 1031, 1050, 1088, 1112, 1156, 1158, 1173, 1192, 1199, 1222, 1236, 1264, 1330, 1348, 1359, 1367, 1379, 1446, 1474, 1488, 1501, 1532, 1631, 1653, 1802, 2592, 3014, 3017, 3042, 3084, 3098, 3132, 3164, 3171, 3184, 3194, 3206, 3768
Zero-point energy: 133.2 kcal/mol
Entropy at 298.15 K (vibrations below 60 cm^-1 counted as 60): 471.9 J/(mol K)
Rotational constants (GHz): 1.072, 0.738, 0.589

**N#CC[C@@H](c1ccccc1)C(F)F, C10H9F2N**

22
C10H9F2N
H 2.754 1.428 0.671
F 2.486 -1.430 -0.109
N 0.456 3.509 0.163
C -1.502 0.163 0.699
H -1.447 -1.496 -2.779
C 1.001 0.158 0.847
H -1.517 0.642 1.669
H 1.337 -1.917 1.439
F 2.880 -0.756 1.926
H 2.031 0.986 -0.873
C -0.280 -0.169 0.117
H -3.608 -0.901 -1.731
H 0.742 0.497 1.852
C 1.808 1.269 0.154
C -2.697 -0.098 0.038
H -3.635 0.173 0.500
H 0.666 -1.027 -1.616
C -0.271 -0.766 -1.145
C 1.061 2.524 0.146
C 1.881 -1.058 1.052
C -1.466 -1.032 -1.804
C -2.681 -0.698 -1.215

Frequencies (harmonic, cm-1): 23, 51, 76, 108, 132, 185, 216, 277, 319, 329, 368, 409, 504, 528, 574, 624, 629, 706, 712, 770, 795, 861, 932, 938, 972, 976, 992, 1011, 1020, 1053, 1078, 1109, 1112, 1170, 1176, 1207, 1222, 1232, 1293, 1322, 1348, 1372, 1378, 1410, 1419, 1481, 1492, 1536, 1634, 1655, 2302, 3069, 3076, 3112, 3127, 3178, 3187, 3196, 3204, 3212
Zero-point energy: 106.4 kcal/mol
Entropy at 298.15 K (vibrations below 60 cm^-1 counted as 60): 450.0 J/(mol K)
Rotational constants (GHz): 1.044, 0.614, 0.467

**CS(=O)(=O)c1cocc1Cl, C5H5ClO3S**

15
C5H5ClO3S
Cl 1.913 0.965 1.591
C 1.533 -1.704 1.110
H -0.128 1.172 -2.158
O -2.345 0.204 -0.783
C 1.112 -0.421 1.006
O -1.447 1.626 1.050
H -1.178 -2.271 -0.465
C -0.339 1.781 -1.284
H 2.399 -2.155 1.555
H -0.987 2.616 -1.542
H 0.573 2.141 -0.813
S -1.241 0.822 -0.113
O 0.633 -2.538 0.519
C -0.134 -0.463 0.295
C -0.364 -1.774 0.030

Frequencies (harmonic, cm-1): 54, 114, 121, 212, 233, 244, 296, 327, 370, 442, 501, 531, 573, 610, 645, 775, 787, 849, 886, 974, 979, 1064, 1074, 1185, 1193, 1236, 1273, 1355, 1378, 1389, 1460, 1464, 1551, 1599, 3059, 3164, 3177, 3296, 3301
Zero-point energy: 62.5 kcal/mol
Entropy at 298.15 K (vibrations below 60 cm^-1 counted as 60): 404.7 J/(mol K)
Rotational constants (GHz): 1.435, 0.924, 0.641